Acidities of N#Cc1ccc(CC(Cl)C=O)cc1, calculated (isolated molecules, 298.15 K, ±2 kJ/mol):

ion formed: atom; deprotonation enthalpy (kJ/mol)
N#Cc1ccc(C[C-](Cl)C=O)cc1: C; 1427.1